Conformers (computed, gas phase, atoms numbered as in the SMILES, hydrogens last, ±0.4 kJ/mol):

N[C@H]1C[C@@H](O)C[C@@H](S(N)(=O)=O)C1

conformer,shape,relative energy (kJ/mol)
1,H13-N1-C2-C3 58°; C3-C4-O5-H19 -179°; C6-C7-S8-N9 63°; C7-S8-N9-H23 115°; N1 on C2 equatorial; O5 on C4 equatorial; S8 on C7 equatorial,0.0
2,H13-N1-C2-C3 179°; C3-C4-O5-H19 -55°; C6-C7-S8-N9 -60°; C7-S8-N9-H23 115°; N1 on C2 equatorial; O5 on C4 equatorial; S8 on C7 equatorial,0.9
3,H13-N1-C2-C3 -180°; C3-C4-O5-H19 -177°; C6-C7-S8-N9 63°; C7-S8-N9-H23 -116°; N1 on C2 equatorial; O5 on C4 equatorial; S8 on C7 equatorial,1.1
4,H13-N1-C2-C3 178°; C3-C4-O5-H19 -57°; C6-C7-S8-N9 62°; C7-S8-N9-H23 118°; N1 on C2 equatorial; O5 on C4 equatorial; S8 on C7 equatorial,1.3
5,H13-N1-C2-C3 60°; C3-C4-O5-H19 59°; C6-C7-S8-N9 -61°; C7-S8-N9-H23 116°; N1 on C2 equatorial; O5 on C4 equatorial; S8 on C7 equatorial,1.6

N[C@H]1C[C@H](O)CC[C@@H]1/C=C\[C@H]1CCC[C@H](CC(F)(F)F)C1

conformer,shape,relative energy (kJ/mol)
1,H22-N1-C2-C3 172°; C3-C4-O5-H28 53°; C7-C8-C9-C10 127°; C9-C10-C11-C12 123°; C14-C15-C16-C17 66°,0.0
2,H22-N1-C2-C3 -61°; C3-C4-O5-H28 52°; C7-C8-C9-C10 140°; C9-C10-C11-C12 150°; C14-C15-C16-C17 -63°,6.0
3,H22-N1-C2-C3 -58°; C3-C4-O5-H28 -65°; C7-C8-C9-C10 -64°; C9-C10-C11-C12 118°; C14-C15-C16-C17 63°,6.6
4,H22-N1-C2-C3 173°; C3-C4-O5-H28 56°; C7-C8-C9-C10 120°; C9-C10-C11-C12 119°; C14-C15-C16-C17 62°,12.4

N[C@H]1C[C@H](O)CC[C@@H]1/C=C\[C@@H]1CCC[C@H](CC(F)(F)F)C1

conformer,shape,relative energy (kJ/mol)
1,H22-N1-C2-C3 180°; C3-C4-O5-H28 65°; C7-C8-C9-C10 135°; C9-C10-C11-C12 -114°; C14-C15-C16-C17 169°,0.0
2,H22-N1-C2-C3 -62°; C3-C4-O5-H28 -174°; C7-C8-C9-C10 130°; C9-C10-C11-C12 -114°; C14-C15-C16-C17 72°,5.3
3,H22-N1-C2-C3 62°; C3-C4-O5-H28 -73°; C7-C8-C9-C10 140°; C9-C10-C11-C12 -125°; C14-C15-C16-C17 70°,6.3
4,H22-N1-C2-C3 63°; C3-C4-O5-H28 65°; C7-C8-C9-C10 115°; C9-C10-C11-C12 -146°; C14-C15-C16-C17 -70°,7.7
5,H22-N1-C2-C3 -59°; C3-C4-O5-H28 -180°; C7-C8-C9-C10 109°; C9-C10-C11-C12 -135°; C14-C15-C16-C17 65°,10.8

N[C@H]1C[C@H](O)CC[C@H]1CO

conformer,shape,relative energy (kJ/mol)
1,H11-N1-C2-C3 -51°; C3-C4-O5-H17 -64°; C7-C8-C9-O10 56°; C8-C9-O10-H25 52°; N1 on C2 axial; O5 on C4 equatorial; C9 on C8 equatorial; hydrogen bond O10-H···N1 1.99 Å,0.0
2,H11-N1-C2-C3 -64°; C3-C4-O5-H17 -177°; C7-C8-C9-O10 167°; C8-C9-O10-H25 -70°; N1 on C2 axial; O5 on C4 equatorial; C9 on C8 equatorial,4.1
3,H11-N1-C2-C3 52°; C3-C4-O5-H17 179°; C7-C8-C9-O10 -63°; C8-C9-O10-H25 -61°; N1 on C2 axial; O5 on C4 equatorial; C9 on C8 equatorial,10.8
4,H11-N1-C2-C3 168°; C3-C4-O5-H17 -56°; C7-C8-C9-O10 178°; C8-C9-O10-H25 175°; N1 on C2 axial; O5 on C4 equatorial; C9 on C8 equatorial,11.8
5,H11-N1-C2-C3 58°; C3-C4-O5-H17 -179°; C7-C8-C9-O10 -57°; C8-C9-O10-H25 -172°; N1 on C2 equatorial; O5 on C4 axial; C9 on C8 axial,13.5

N[C@H]1C[C@@H](O)CC[C@H]1CO

conformer,shape,relative energy (kJ/mol)
1,H11-N1-C2-C3 -172°; C3-C4-O5-H17 41°; C7-C8-C9-O10 60°; C8-C9-O10-H25 -65°; N1 on C2 axial; O5 on C4 axial; C9 on C8 equatorial; hydrogen bond N1-H···O10 2.13 Å; hydrogen bond O5-H···N1 1.94 Å,0.0
2,H11-N1-C2-C3 -169°; C3-C4-O5-H17 42°; C7-C8-C9-O10 60°; C8-C9-O10-H25 -173°; N1 on C2 axial; O5 on C4 axial; C9 on C8 equatorial; hydrogen bond N1-H···O10 2.08 Å; hydrogen bond O5-H···N1 1.94 Å,3.0
3,H11-N1-C2-C3 -44°; C3-C4-O5-H17 -68°; C7-C8-C9-O10 56°; C8-C9-O10-H25 49°; N1 on C2 axial; O5 on C4 axial; C9 on C8 equatorial; hydrogen bond N1-H···O5 2.20 Å; hydrogen bond O10-H···N1 1.96 Å,4.6
4,H11-N1-C2-C3 60°; C3-C4-O5-H17 46°; C7-C8-C9-O10 -64°; C8-C9-O10-H25 -62°; N1 on C2 axial; O5 on C4 axial; C9 on C8 equatorial; hydrogen bond O5-H···N1 2.00 Å,8.3
5,H11-N1-C2-C3 -72°; C3-C4-O5-H17 -43°; C7-C8-C9-O10 176°; C8-C9-O10-H25 64°; N1 on C2 axial; O5 on C4 axial; C9 on C8 equatorial,13.6

N[C@H]1C[C@H](O)CC[C@@H]2C[C@H](CCCc3cn[nH]n3)CC[C@H]21

conformer,shape,relative energy (kJ/mol)
1,H22-N1-C2-C3 174°; C3-C4-O5-H28 178°; C9-C10-C11-C12 63°; C10-C11-C12-C13 173°; C11-C12-C13-C14 -64°; C7 on C8 equatorial; C11 on C10 equatorial; C2 on C21 equatorial,0.0
2,H22-N1-C2-C3 165°; C3-C4-O5-H28 170°; C9-C10-C11-C12 65°; C10-C11-C12-C13 179°; C11-C12-C13-C14 63°; C7 on C8 equatorial; C11 on C10 equatorial; C2 on C21 equatorial,0.8
3,H22-N1-C2-C3 -53°; C3-C4-O5-H28 177°; C9-C10-C11-C12 61°; C10-C11-C12-C13 175°; C11-C12-C13-C14 179°; C7 on C8 equatorial; C11 on C10 equatorial; C2 on C21 equatorial,3.4
4,H22-N1-C2-C3 61°; C3-C4-O5-H28 -57°; C9-C10-C11-C12 171°; C10-C11-C12-C13 -176°; C11-C12-C13-C14 63°; C7 on C8 equatorial; C11 on C10 equatorial; C2 on C21 equatorial,3.7
5,H22-N1-C2-C3 65°; C3-C4-O5-H28 176°; C9-C10-C11-C12 62°; C10-C11-C12-C13 174°; C11-C12-C13-C14 -65°; C7 on C8 equatorial; C11 on C10 equatorial; C2 on C21 equatorial,4.2